# Calculated effects of one substituent (gas phase, 298.15 K, ±2 kJ/mol)

## Deprotonation enthalpy

| substituent | molecule | product | deprotonation enthalpy (kJ/mol) |
| --- | --- | --- | --- |
| cyano | CC(=O)C1CCN(C#N)C(=O)C1 | CC(=O)C1[CH-]C(=O)N(C#N)CC1 | 1454.2 |
| nitro | CC(=O)C1CCN([N+](=O)[O-])C(=O)C1 | CC(=O)C1[CH-]C(=O)N([N+](=O)[O-])CC1 | 1455.8 |
| methylsulfonyl | CC(=O)C1CCN(S(C)(=O)=O)C(=O)C1 | CC(=O)C1[CH-]C(=O)N(S(C)(=O)=O)CC1 | 1458.6 |
| acetyl | CC(=O)C1CCN(C(C)=O)C(=O)C1 | CC(=O)C1[CH-]C(=O)N(C(C)=O)CC1 | 1472.0 |
| trifluoromethyl | CC(=O)C1CCN(C(F)(F)F)C(=O)C1 | CC(=O)C1[CH-]C(=O)N(C(F)(F)F)CC1 | 1477.2 |
| methoxycarbonyl | COC(=O)N1CCC(C(C)=O)CC1=O | COC(=O)N1CCC(C(C)=O)[CH-]C1=O | 1479.9 |
| bromo | CC(=O)C1CCN(Br)C(=O)C1 | CC(=O)C1[CH-]C(=O)N(Br)CC1 | 1492.5 |
| chloro | CC(=O)C1CCN(Cl)C(=O)C1 | CC(=O)C1[CH-]C(=O)N(Cl)CC1 | 1493.8 |
| hydroxy | CC(=O)C1CCN(O)C(=O)C1 | CC(=O)C1[CH-]C(=O)N(O)CC1 | 1498.8 |
| phenyl | CC(=O)C1CCN(c2ccccc2)C(=O)C1 | CC(=O)C1[CH-]C(=O)N(c2ccccc2)CC1 | 1502.3 |
| methylthio | CSN1CCC(C(C)=O)CC1=O | CSN1CCC(C(C)=O)[CH-]C1=O | 1504.8 |
| acetoxy | CC(=O)ON1CCC(C(C)=O)CC1=O | CC(=O)ON1CCC(C(C)=O)[CH-]C1=O | 1505.2 |
| hydroxymethyl | CC(=O)C1CCN(CO)C(=O)C1 | CC(=O)C1[CH-]C(=O)N(CO)CC1 | 1507.3 |
| methoxy | CON1CCC(C(C)=O)CC1=O | CON1CCC(C(C)=O)[CH-]C1=O | 1514.2 |
| amino | CC(=O)C1CCN(N)C(=O)C1 | CC(=O)C1[CH-]C(=O)N(N)CC1 | 1518.0 |
| cyclopropyl | CC(=O)C1CCN(C2CC2)C(=O)C1 | CC(=O)C1[CH-]C(=O)N(C2CC2)CC1 | 1527.6 |
| H | CC(=O)C1CCNC(=O)C1 | CC(=O)C1[CH-]C(=O)NCC1 | 1529.9 |
| ethyl | CCN1CCC(C(C)=O)CC1=O | CCN1CCC(C(C)=O)[CH-]C1=O | 1534.3 |
| tert-butyl | CC(=O)C1CCN(C(C)(C)C)C(=O)C1 | CC(=O)C1[CH-]C(=O)N(C(C)(C)C)CC1 | 1536.2 |
| methyl | CC(=O)C1CCN(C)C(=O)C1 | CC(=O)C1[CH-]C(=O)N(C)CC1 | 1537.6 |

| substituent | molecule | product | deprotonation enthalpy (kJ/mol) |
| --- | --- | --- | --- |
| nitro | O=[N+]([O-])CC(O)CF | O=[N+]([O-])[CH-]C(O)CF | 1431.5 |
| formyl | O=CCC(O)CF | O=C[CH-]C(O)CF | 1464.6 |
| acetyl | CC(=O)CC(O)CF | CC(=O)[CH-]C(O)CF | 1471.2 |
| carboxy | O=C(O)CC(O)CF | O=C(O)[CH-]C(O)CF | 1491.0 |
| methylsulfonyl | CS(=O)(=O)CC(O)CF | CS(=O)(=O)[CH-]C(O)CF | 1496.9 |
| methoxycarbonyl | COC(=O)CC(O)CF | COC(=O)[CH-]C(O)CF | 1500.2 |
| cyano | N#CCC(O)CF | N#C[CH-]C(O)CF | 1511.8 |
| carbamoyl | NC(=O)CC(O)CF | NC(=O)[CH-]C(O)CF | 1513.4 |

## Proton affinity

| substituent | molecule | product | proton affinity (kJ/mol) |
| --- | --- | --- | --- |
| cyano | CC#CCOC(=O)OCC#N | CC#CC[OH+]C(=O)OCC#N | 722.5 |
| H | CC#CCOC(=O)OC | CC#CC[OH+]C(=O)OC | 758.7 |
| formyl | CC#CCOC(=O)OCC=O | CC#CC[OH+]C(=O)OCC=O | 759.9 |
| silyl | CC#CCOC(=O)OC[SiH3] | CC#CC[OH+]C(=O)OC[SiH3] | 762.4 |
| methyl | CC#CCOC(=O)OCC | CC#CC[OH+]C(=O)OCC | 769.1 |
| ethyl | CC#CCOC(=O)OCCC | CC#CC[OH+]C(=O)OCCC | 771.3 |